# Calculated tautomers (isolated molecules, 298.15 K, machine-learned potential, ±0.03 eV)

| tautomer A | tautomer B | ΔH (A to B) (eV) | ΔG (A to B) (eV) |
| --- | --- | --- | --- |
| CC(=O)NC1=C(O)C(C(C)(C)C)CC1 | CC(=O)NC1CCC(C(C)(C)C)C1=O | -0.274 | -0.305 |
| CC(=O)NC1CCC(C(C)(C)C)=C1O | CC(=O)NC1CCC(C(C)(C)C)C1=O | -0.377 | -0.389 |
| CC(O)=NC1=C(O)C(C(C)(C)C)CC1 | CC(=O)NC1CCC(C(C)(C)C)C1=O | -0.897 | -0.927 |
| CC(O)=NC1CCC(C(C)(C)C)C1=O | CC(=O)NC1CCC(C(C)(C)C)C1=O | -0.497 | -0.562 |
| COC(O)=CCF | COC(=O)CCF | -1.049 | -1.044 |
| C=CC(O)=CCCO | C=CC(=O)CCCO | -0.311 | -0.316 |